**Computed bonds broken and formed (isolated molecules, 298.15 K, bond dissociation enthalpies in kJ/mol, machine-learned potential, ±2 kJ/mol)**

CC(=O)ON1CC(C2CC2)CC1=O + hydrogen, [H][H] -> CC(=O)ON1CCCC1=O + cyclopropane, C1CC1: ΔH -24 kJ/mol
  broken: C-C in CC(=O)ON1CC(C2CC2)CC1=O 411, H-H in hydrogen, [H][H] 435
  formed: C-H in CC(=O)ON1CCCC1=O 415, C-H in cyclopropane, C1CC1 455